## Electron affinities of radicals (calculated, isolated molecules, 298.15 K, ±1.8 kJ/mol)

radical: anion | electron affinity (kJ/mol)
- CN[CH]S(C)(=O)=O: CN[CH-]S(C)(=O)=O | 133.9
- [CH2]S(=O)(=O)CNC: [CH2-]S(=O)(=O)CNC | 229.8
- [CH2]C(=O)Oc1cncc(CO)c1: [CH2-]C(=O)Oc1cncc(CO)c1 | 231.3
- CC(=O)Oc1cncc(C[O])c1: CC(=O)Oc1cncc(C[O-])c1 | 245.3
- [O]N=C(CCF)c1ccco1: [O-]N=C(CCF)c1ccco1 | 206.2
- [CH2]S(=O)CC=C=O: [CH2-]S(=O)CC=C=O | 194.0
- CS(=O)[CH]C=C=O: CS(=O)[CH-]C=C=O | 148.8